Geometry, computed (isolated molecules, Å, at the energy minimum)

17
C8H6BrClO
Cl -1.69 0.88 1.68
C -0.40 0.87 0.53
H 0.98 -1.05 -1.87
H -1.17 -3.23 1.07
C 1.61 0.95 -1.40
C 0.38 2.02 0.37
H 2.39 0.98 -2.14
C 1.39 2.06 -0.59
C -0.17 -0.25 -0.27
C 0.83 -0.19 -1.24
Br 0.09 3.56 1.42
O -1.15 -2.16 -1.21
C -0.91 -1.56 -0.18
H -0.62 -1.78 1.96
H 1.98 2.95 -0.69
H -2.29 -1.91 1.40
C -1.26 -2.15 1.16

Structure: CC(=O)c1cccc(Br)c1Cl

23
C6H13BO2Si
O 1.79 1.58 -2.05
C -1.42 -1.57 1.03
C 0.75 -0.16 -0.51
H -1.59 -2.34 1.79
H -1.22 0.11 2.36
H 0.83 3.15 0.25
C -0.63 -0.41 1.61
H 0.26 -0.80 2.12
B 0.81 0.66 -1.86
H -0.33 2.63 2.28
C -0.19 0.56 0.50
H -0.76 -0.19 -2.64
H 1.87 1.74 1.90
H -0.99 -3.19 -0.44
C -0.70 -2.18 -0.14
H 0.81 -2.11 -1.56
H -1.09 0.87 -0.03
Si 0.59 2.10 1.25
H 1.69 2.04 -2.88
C 0.30 -1.57 -0.78
O -0.13 0.50 -2.85
H -2.42 -1.23 0.73
H 1.77 -0.19 -0.09

Structure: OB(O)[C@@H]1C=CCC[C@H]1[SiH3]

33
C10H12F2N4O3S2
H -2.50 -1.05 0.81
O -1.35 1.25 2.40
F -2.87 -2.80 -0.68
C -0.53 -1.52 0.28
N 0.84 3.25 1.52
C -1.57 -0.48 0.75
H -1.26 -0.69 2.94
H 0.13 -2.04 -1.72
O 1.24 -0.75 2.00
C 1.56 1.55 0.03
S -1.46 -0.24 -1.92
H -0.63 -2.46 0.84
C -1.74 -2.93 -1.42
N 2.37 0.88 -2.58
C -1.72 0.59 -0.32
H -2.04 -3.04 -2.47
H -2.71 1.02 -0.30
C 1.66 0.21 -0.38
H 1.41 3.66 2.25
C 2.10 -0.05 -1.68
H -0.11 3.19 1.86
H 1.13 1.23 1.99
S 1.20 -1.15 0.62
C -1.36 0.06 2.15
N 1.30 1.94 1.29
C -0.79 -1.77 -1.20
N 2.16 2.17 -2.23
H 2.27 -1.07 -2.00
F -1.15 -4.08 -1.02
H 1.67 3.54 -0.80
H -0.99 1.38 -0.20
C 1.80 2.49 -1.01
O 1.93 -2.30 0.17

Structure: NNc1cnncc1S(=O)(=O)[C@@H]1[C@@H](C(F)F)SC[C@@H]1C=O

33
C10H12F2N4O3S2
H -2.63 -1.72 0.62
C -0.01 -0.40 0.82
N 1.42 1.35 -1.72
N 2.10 2.53 -2.04
H 0.42 0.59 0.60
H 2.43 2.96 -1.19
O 2.69 0.37 0.96
N -1.74 1.94 -3.43
C 2.37 -0.60 1.62
S -0.86 0.43 3.13
C 0.49 -0.77 3.24
H 2.90 2.30 -2.61
C -1.89 -0.08 -2.37
H -0.01 3.01 -3.26
H -1.91 0.65 1.00
C 0.95 -1.09 1.79
O 1.39 -1.46 -1.08
C -2.30 -1.35 1.59
F -3.39 -0.99 2.30
F -1.70 -2.38 2.24
C 0.16 1.15 -2.16
H 0.95 -2.17 1.65
H 0.15 -1.67 3.74
S 0.00 -1.22 -0.78
O -0.92 -2.32 -0.78
C -0.60 0.02 -1.84
H 1.29 -0.32 3.83
C -1.36 -0.16 1.50
H 1.91 0.60 -1.25
H 3.13 -1.16 2.19
C -0.51 2.09 -2.98
N -2.45 0.83 -3.15
H -2.48 -0.96 -2.16

Structure: NNc1cnncc1S(=O)(=O)[C@H]1[C@@H](C(F)F)SC[C@@H]1C=O

26
C9H13F3O
H 1.19 1.40 0.50
H 0.59 -0.93 -2.41
C -1.61 0.96 0.36
H -1.89 -1.04 1.10
C 1.22 0.67 -0.31
C 0.85 -0.73 0.22
H -0.97 1.16 1.22
H 0.63 1.54 -2.23
H -2.54 -0.78 -0.51
F 2.21 -2.25 2.18
F 1.39 -0.92 3.66
C -0.22 -0.45 -1.86
H 2.23 0.66 -0.71
C -1.70 -0.55 0.15
O 0.63 -0.77 1.65
C -0.44 -1.13 -0.51
H -2.59 1.36 0.61
C 0.19 0.96 -1.42
F 2.72 -0.17 2.13
H -0.53 -2.21 -0.59
H -1.79 1.75 -1.65
H 1.63 -1.46 -0.02
H -0.78 2.71 -0.59
H -1.11 -0.46 -2.49
C 1.72 -1.02 2.38
C -1.04 1.69 -0.86

Structure: FC(F)(F)O[C@@H]1C[C@@H]2CCC[C@H]1C2

26
C9H13F3O
C 0.10 1.66 -0.24
O 2.11 -0.40 0.89
H -1.57 -0.12 -2.68
H 1.92 -0.16 -1.42
F 1.49 -0.92 2.97
F 3.57 -0.80 2.43
H 0.59 -1.28 -1.72
H 0.36 1.37 -2.40
C -1.61 0.14 0.78
C -1.47 0.42 -1.74
H 0.13 0.90 1.83
C 2.37 -1.12 1.98
C 0.77 -0.55 0.34
F 2.36 -2.44 1.74
C 0.88 -0.38 -1.18
C -0.14 0.58 0.82
H -3.06 -0.58 -0.66
C -1.98 -0.45 -0.59
H -1.80 -0.59 1.56
H 0.40 -1.54 0.63
C -0.01 0.83 -1.52
H -0.63 2.47 -0.19
H -2.23 1.01 0.99
H 1.10 2.09 -0.13
H -2.08 1.32 -1.82
H -1.54 -1.45 -0.68

Structure: FC(F)(F)O[C@@H]1C[C@H]2CCC[C@@H]1C2